Effects of one substituent, calculated (gas phase, 298.15 K, ±3 kJ/mol):

Bond dissociation enthalpy:

substituent: molecule; product; bond dissociation enthalpy (kJ/mol)
phenyl: NCc1ccc2ccc(-c3ccccc3)nc2c1; NCc1ccc2c[c]c(-c3ccccc3)nc2c1 + [H]; 467
cyano: N#Cc1ccc2ccc(CN)cc2n1; N#Cc1[c]cc2ccc(CN)cc2n1 + [H]; 480
methylthio: CSc1ccc2ccc(CN)cc2n1; CSc1[c]cc2ccc(CN)cc2n1 + [H]; 475
mercapto: NCc1ccc2ccc(S)nc2c1; NCc1ccc2c[c]c(S)nc2c1 + [H]; 475
vinyl: C=Cc1ccc2ccc(CN)cc2n1; C=Cc1[c]cc2ccc(CN)cc2n1 + [H]; 469
amino: NCc1ccc2ccc(N)nc2c1; NCc1ccc2c[c]c(N)nc2c1 + [H]; 472
fluoro: NCc1ccc2ccc(F)nc2c1; NCc1ccc2c[c]c(F)nc2c1 + [H]; 481
aminomethyl: NCc1ccc2ccc(CN)nc2c1; NCc1ccc2c[c]c(CN)nc2c1 + [H]; 472
acetyl: CC(=O)c1ccc2ccc(CN)cc2n1; CC(=O)c1[c]cc2ccc(CN)cc2n1 + [H]; 482
chloro: NCc1ccc2ccc(Cl)nc2c1; NCc1ccc2c[c]c(Cl)nc2c1 + [H]; 479
methoxycarbonyl: COC(=O)c1ccc2ccc(CN)cc2n1; COC(=O)c1[c]cc2ccc(CN)cc2n1 + [H]; 481
ethyl: CCc1ccc2ccc(CN)cc2n1; CCc1[c]cc2ccc(CN)cc2n1 + [H]; 471

Condensation of the acid with methylamine with CN:

substituent: molecule; product; reaction enthalpy (kJ/mol)
fluoro: O=C(O)N(F)c1ccco1; CNC(=O)N(F)c1ccco1 + O; -47
trifluoromethoxy: O=C(O)N(OC(F)(F)F)c1ccco1; CNC(=O)N(OC(F)(F)F)c1ccco1 + O; -43
carbamoyl: NC(=O)N(C(=O)O)c1ccco1; CNC(=O)N(C(N)=O)c1ccco1 + O; -31
H: O=C(O)Nc1ccco1; CNC(=O)Nc1ccco1 + O; -16
propynyl: CC#CN(C(=O)O)c1ccco1; CC#CN(C(=O)NC)c1ccco1 + O; -39
carboxy: O=C(O)N(C(=O)O)c1ccco1; CNC(=O)N(C(=O)O)c1ccco1 + O; -37

Hydrolysis of the C(=O)-O bond with O:

substituent: molecule; product; reaction enthalpy (kJ/mol)
aminomethyl: NCCC(=O)OC(=O)CCF; NCCC(=O)O + O=C(O)CCF; -45
silyl: O=C(C[SiH3])OC(=O)CCF; O=C(O)CCF + O=C(O)C[SiH3]; -40
bromo: O=C(CBr)OC(=O)CCF; O=C(O)CBr + O=C(O)CCF; -40
nitro: O=C(CCF)OC(=O)C[N+](=O)[O-]; O=C(O)CCF + O=C(O)C[N+](=O)[O-]; -46
chloromethyl: O=C(CCF)OC(=O)CCCl; O=C(O)CCCl + O=C(O)CCF; -46
benzyl: O=C(CCF)OC(=O)CCc1ccccc1; O=C(O)CCF + O=C(O)CCc1ccccc1; -42
H: CC(=O)OC(=O)CCF; CC(=O)O + O=C(O)CCF; -45
methyl: CCC(=O)OC(=O)CCF; CCC(=O)O + O=C(O)CCF; -43
methylsulfonyl: CS(=O)(=O)CC(=O)OC(=O)CCF; CS(=O)(=O)CC(=O)O + O=C(O)CCF; -42